**Calculated bond strengths (gas phase, 298.15 K, some bonds left out, from a machine-learned potential, ±1.9 kJ/mol)**

**C#CCC=NCC(C)C**

bond  radicals formed                            bond dissociation enthalpy (kJ/mol)
C-H   [C]#CCC=NCC(C)C + hydrogen atom ([H])      558
C-C   [C]#C + [CH2]C=NCC(C)C                     471
C-H   C#CCC=NCC([CH2])C + hydrogen atom ([H])    426
C-H   C#CC[C]=NCC(C)C + hydrogen atom ([H])      411
C-H   C#CCC=NC[C](C)C + hydrogen atom ([H])      407
C-C   C#CCC=NC[CH]C + methyl radical ([CH3])     375
C-H   C#CCC=N[CH]C(C)C + hydrogen atom ([H])     365
C-H   C#C[CH]C=NCC(C)C + hydrogen atom ([H])     338
C-C   C#C[CH2] + [CH]=NCC(C)C                    326
C-C   C#CCC=N[CH2] + isopropyl radical (C[CH]C)  323
C-N   C#CCC=[N] + [CH2]C(C)C                     321

**C#CC1CCO1**

bond  radicals formed                     bond dissociation enthalpy (kJ/mol)
C-H   [C]#CC1CCO1 + hydrogen atom ([H])   557
C-C   [C]#C + [CH]1CCO1                   501
C-H   C#CC1[CH]CO1 + hydrogen atom ([H])  430
C-H   C#CC1C[CH]O1 + hydrogen atom ([H])  400
C-H   C#C[C]1CCO1 + hydrogen atom ([H])   350

**CC(C)OC(=O)CF**

bond  radicals formed                          bond dissociation enthalpy (kJ/mol)
C-F   [CH2]C(=O)OC(C)C + fluorine atom ([F])   437
C-H   [CH2]C(C)OC(=O)CF + hydrogen atom ([H])  431
C-O   CC(C)[O] + O=[C]CF                       423
C-H   C[C](C)OC(=O)CF + hydrogen atom ([H])    416
C-H   CC(C)OC(=O)[CH]F + hydrogen atom ([H])   391
C-O   isopropyl radical (C[CH]C) + [O]C(=O)CF  389
C-C   CC(C)O[C]=O + [CH2]F                     378
C-C   methyl radical ([CH3]) + C[CH]OC(=O)CF   377

**CC(N)C(=O)OCF**

bond  radicals formed                          bond dissociation enthalpy (kJ/mol)
C-F   [CH2]OC(=O)C(C)N + fluorine atom ([F])   481
C-H   [CH2]C(N)C(=O)OCF + hydrogen atom ([H])  429
C-H   CC(N)C(=O)O[CH]F + hydrogen atom ([H])   426
N-H   CC([NH])C(=O)OCF + hydrogen atom ([H])   425
C-O   CC(N)[C]=O + [O]CF                       393
C-C   C[CH]N + O=[C]OCF                        363
C-N   C[CH]C(=O)OCF + amino radical ([NH2])    333
C-H   C[C](N)C(=O)OCF + hydrogen atom ([H])    327
C-C   methyl radical ([CH3]) + N[CH]C(=O)OCF   294

**C=NC(=O)CS(C)(=O)=O**

bond  radicals formed                                bond dissociation enthalpy (kJ/mol)
C-H   [CH2]S(=O)(=O)CC(=O)N=C + hydrogen atom ([H])  438
C-H   [CH]=NC(=O)CS(C)(=O)=O + hydrogen atom ([H])   421
C-H   C=NC(=O)[CH]S(C)(=O)=O + hydrogen atom ([H])   418
C-N   C=[N] + CS(=O)(=O)C[C]=O                       323
C-S   C=NC(=O)C[S](=O)=O + methyl radical ([CH3])    312
C-C   C=N[C]=O + [CH2]S(C)(=O)=O                     302
C-S   [CH2]C(=O)N=C + C[S](=O)=O                     275

**COC1CNC1=O**

bond  radicals formed                       bond dissociation enthalpy (kJ/mol)
N-H   COC1C[N]C1=O + hydrogen atom ([H])    452
C-H   COC1[CH]NC1=O + hydrogen atom ([H])   414
C-H   [CH2]OC1CNC1=O + hydrogen atom ([H])  409
C-H   CO[C]1CNC1=O + hydrogen atom ([H])    382
C-O   methoxy radical (C[O]) + O=C1[CH]CN1  358